# Effects of one substituent (calculated, isolated molecules, 298.15 K, ±2 kJ/mol)

## Bond dissociation enthalpy

substituent	molecule	product	bond dissociation enthalpy (kJ/mol)
2-thienyl	CCC(Br)Cc1cccs1	CCC(Br)[CH]c1cccs1 + [H]	353
4-methylphenyl	CCC(Br)Cc1ccc(C)cc1	CCC(Br)[CH]c1ccc(C)cc1 + [H]	363
phenyl	CCC(Br)Cc1ccccc1	CCC(Br)[CH]c1ccccc1 + [H]	368
propynyl	CC#CCC(Br)CC	CC#C[CH]C(Br)CC + [H]	368
formyl	CCC(Br)CC=O	CCC(Br)[CH]C=O + [H]	379
cyano	CCC(Br)CC#N	CCC(Br)[CH]C#N + [H]	387
hydroxymethyl	CCC(Br)CCO	CCC(Br)[CH]CO + [H]	404
H	CCC(C)Br	[CH2]C(Br)CC + [H]	417

## Hydrolysis of the C(=O)-N bond with O

substituent	molecule	product	reaction enthalpy (kJ/mol)
H	CC(=O)N(C)C[Si](C)(C)C	CC(=O)O + CNC[Si](C)(C)C	25
allyl	C=CCCC(=O)N(C)C[Si](C)(C)C	C=CCCC(=O)O + CNC[Si](C)(C)C	27
amino	CN(C[Si](C)(C)C)C(=O)CN	CNC[Si](C)(C)C + NCC(=O)O	27
aminomethyl	CN(C[Si](C)(C)C)C(=O)CCN	CNC[Si](C)(C)C + NCCC(=O)O	28
dimethylamino	CN(C)CC(=O)N(C)C[Si](C)(C)C	CN(C)CC(=O)O + CNC[Si](C)(C)C	29
mercapto	CN(C[Si](C)(C)C)C(=O)CS	CNC[Si](C)(C)C + O=C(O)CS	36

## Proton affinity

substituent	molecule	product	proton affinity (kJ/mol)
cyano	N#Cc1ccc(O)nn1	N#Cc1ccc(O)n[nH+]1	855
nitro	O=[N+]([O-])c1ccc(O)nn1	O=[N+]([O-])c1ccc(O)n[nH+]1	855
trifluoromethyl	Oc1ccc(C(F)(F)F)nn1	Oc1ccc(C(F)(F)F)[nH+]n1	872
methylsulfonyl	CS(=O)(=O)c1ccc(O)nn1	CS(=O)(=O)c1ccc(O)n[nH+]1	883
carboxy	O=C(O)c1ccc(O)nn1	O=C(O)c1ccc(O)n[nH+]1	893
bromo	Oc1ccc(Br)nn1	Oc1ccc(Br)[nH+]n1	897
ethynyl	C#Cc1ccc(O)nn1	C#Cc1ccc(O)n[nH+]1	917
methoxy	COc1ccc(O)nn1	COc1ccc(O)n[nH+]1	922